Proton affinities of FC(F)(F)N1CCCC1, computed (isolated molecules, 298.15 K, ±0.5 kcal/mol):

ion formed           atom  proton affinity (kcal/mol)
FC(F)(F)[NH+]1CCCC1  N     206.8